**Reaction thermochemistry, computed (isolated molecules, 298.15 K, from a machine-learned potential, ±0.6 kcal/mol)**

reaction: type; reaction enthalpy (kcal/mol); Gibbs energy of reaction (kcal/mol)
CNC(=O)NCC(C)=O + O ⇌ CC(=O)CNC(=O)O + CN: hydrolysis of the C(=O)-N bond; 4.1; 3.2
CNC(=O)NCC(C)=O + [H][H] ⇌ CNC(=O)NCC(C)O: hydrogenation of the C=O bond; -14.3; -4.3
CNC(=O)NCCN + O ⇌ CNC(=O)O + NCCN: hydrolysis of the C(=O)-N bond; 4.4; 2.0
CNC(=O)NCCN + ClCl ⇌ NCCNC(=O)NCCl + Cl: chlorination of a saturated carbon; -31.1; -31.1